Geometry and vibrations (computed, isolated molecules, Å, at the energy minimum):

CC(=O)c1cc(NO)cc(S)c1OC(F)(F)F, C9H8F3NO3S:

25
C9H8F3NO3S
H -1.343 2.576 -4.130
O 0.079 -1.871 0.898
H 2.346 -0.830 1.751
H -0.888 0.002 -3.135
C -0.313 1.419 -1.639
H -0.390 -3.258 -0.915
H 2.571 0.333 3.091
S -0.828 -2.535 -1.948
C 1.847 -0.209 2.490
O 0.737 1.883 2.366
C -0.972 -2.095 1.724
F -2.108 -2.293 1.065
H 1.276 -0.862 3.148
H 0.395 2.581 0.041
H 0.184 3.256 -2.265
C 0.147 1.598 -0.336
C 0.311 0.510 0.510
C -0.038 -0.761 0.051
F -1.180 -1.085 2.568
N -0.535 2.564 -2.428
C -0.588 0.143 -2.109
F -0.693 -3.177 2.426
C 0.927 0.801 1.854
C -0.458 -0.960 -1.262
O -0.489 2.270 -3.815

Frequencies (harmonic, cm-1): 36, 47, 65, 80, 102, 113, 146, 160, 169, 185, 190, 219, 245, 300, 321, 338, 356, 389, 410, 451, 459, 497, 539, 572, 581, 613, 622, 647, 669, 679, 748, 788, 823, 844, 888, 895, 923, 941, 977, 1015, 1044, 1061, 1106, 1202, 1218, 1226, 1251, 1255, 1295, 1317, 1336, 1396, 1398, 1426, 1476, 1487, 1493, 1507, 1634, 1641, 1749, 2732, 3062, 3144, 3162, 3193, 3222, 3528, 3822
Zero-point energy: 4.552 eV
Entropy at 298.15 K (vibrations below 60 cm^-1 counted as 60): 545.7 J/(mol K)
Rotational constants (GHz): 0.567, 0.340, 0.238

C=CC(=O)c1c(N(C)C)nnn1C(=O)O, C8H10N4O3:

25
C8H10N4O3
H -3.346 0.181 1.349
C 1.004 -0.012 -0.237
H -0.540 -0.578 -3.919
H 1.818 0.476 2.920
H 3.700 0.097 1.640
H -1.429 -1.998 0.311
N 1.764 0.024 0.905
H 0.213 0.103 2.303
O -2.719 0.416 -2.118
H 3.314 1.422 0.523
C -2.314 -1.576 0.770
C -1.687 0.027 -2.568
H 0.937 1.683 1.954
O -1.475 1.873 0.796
N 1.560 -0.418 -1.427
C 3.169 0.356 0.727
C -2.476 -0.256 0.878
C 1.146 0.615 2.076
C -1.459 0.715 0.434
N 0.642 -0.456 -2.333
C -0.345 0.220 -0.441
O -1.476 -0.333 -3.824
H 3.579 -0.218 -0.097
N -0.521 -0.099 -1.763
H -3.059 -2.263 1.142

Frequencies (harmonic, cm-1): 35, 50, 76, 83, 114, 130, 134, 159, 170, 202, 250, 263, 288, 324, 360, 402, 443, 472, 515, 557, 602, 638, 659, 670, 683, 747, 761, 768, 833, 961, 977, 978, 1015, 1064, 1086, 1108, 1132, 1177, 1208, 1217, 1233, 1277, 1296, 1303, 1342, 1382, 1433, 1445, 1451, 1476, 1499, 1504, 1505, 1511, 1530, 1631, 1664, 1729, 1882, 3000, 3008, 3097, 3108, 3136, 3148, 3170, 3198, 3246, 3635
Zero-point energy: 5.155 eV
Entropy at 298.15 K (vibrations below 60 cm^-1 counted as 60): 508.0 J/(mol K)
Rotational constants (GHz): 0.867, 0.550, 0.395